Electron affinities of radicals, calculated (isolated molecules, 298.15 K, machine-learned potential, ±0.5 kcal/mol)

radical,anion,electron affinity (kcal/mol)
COC(=O)[CH]C(=O)N(C)CCC(=O)O,COC(=O)[CH-]C(=O)N(C)CCC(=O)O,72.6
COC(=O)CC(=O)N(C)C[CH]C(=O)O,COC(=O)CC(=O)N(C)C[CH-]C(=O)O,55.5
COC(=O)CC(=O)N(C)CCC([O])=O,COC(=O)CC(=O)N(C)CCC(=O)[O-],87.4
COC(=O)[CH]C(=O)N(C)CCN,COC(=O)[CH-]C(=O)N(C)CCN,56.2
COC(=O)CC(=O)N(C)CC[NH],COC(=O)CC(=O)N(C)CC[NH-],29.2
COC(=O)[CH]C(=O)N(C)CCO,COC(=O)[CH-]C(=O)N(C)CCO,65.6
COC(=O)CC(=O)N(C)CC[O],COC(=O)CC(=O)N(C)CC[O-],59.7
COC(=O)[CH]C(=O)N(C)CCl,COC(=O)[CH-]C(=O)N(C)CCl,67.7
COC(=O)[CH]C(=O)N(C)CF,COC(=O)[CH-]C(=O)N(C)CF,61.3
COC(=O)[CH]C(=O)N(C)CN,COC(=O)[CH-]C(=O)N(C)CN,60.6
COC(=O)CC(=O)N(C)C[NH],COC(=O)CC(=O)N(C)C[NH-],39.2
COC(=O)[CH]C(=O)N(C)CNC(C)=O,COC(=O)[CH-]C(=O)N(C)CNC(C)=O,67.9
COC(=O)CC(=O)N(C)C[N]C(C)=O,COC(=O)CC(=O)N(C)C[N-]C(C)=O,76.1
[CH2]C(=O)NCN(C)C(=O)CC(=O)OC,[CH2-]C(=O)NCN(C)C(=O)CC(=O)OC,42.6
COC(=O)[CH]C(=O)N(C)CO,COC(=O)[CH-]C(=O)N(C)CO,64.8
COC(=O)CC(=O)N(C)C[O],COC(=O)CC(=O)N(C)C[O-],65.1